Computed conformers of C[Si](C)(C)C[P@](CCN)c1c[nH]c(B(O)O)c1 (gas phase, atoms numbered as in the SMILES, hydrogens last, machine-learned potential, ±0.1 kcal/mol)

conformer: shape | relative energy (kcal/mol)
- 1: C1-Si2-C5-P6 170°; Si2-C5-P6-C7 174°; C5-P6-C7-C8 90°; P6-C7-C8-N9 -64°; C7-C8-N9-H33 177° | 0.00
- 2: C1-Si2-C5-P6 51°; Si2-C5-P6-C7 -90°; C5-P6-C7-C8 -173°; P6-C7-C8-N9 179°; C7-C8-N9-H33 -177° | 0.25
- 3: C1-Si2-C5-P6 -72°; Si2-C5-P6-C7 174°; C5-P6-C7-C8 -163°; P6-C7-C8-N9 -53°; C7-C8-N9-H33 -176° | 0.41
- 4: C1-Si2-C5-P6 92°; Si2-C5-P6-C7 -68°; C5-P6-C7-C8 -169°; P6-C7-C8-N9 -178°; C7-C8-N9-H33 66° | 3.88
- 5: C1-Si2-C5-P6 55°; Si2-C5-P6-C7 -90°; C5-P6-C7-C8 -174°; P6-C7-C8-N9 179°; C7-C8-N9-H33 57° | 4.45